# Calculated geometry (isolated molecules, Å, at the energy minimum)

## N#C/C=C/P, C3H4NP

9
C3H4NP
N 0.5697 0.4987 3.1582
C 0.1656 0.3459 2.0832
H -1.3577 -0.5299 -1.7764
C 0.4501 0.1716 -0.3146
H 1.5112 0.3393 -0.1701
P -0.1242 0.1046 -2.0327
C -0.3482 0.1554 0.7621
H 0.5485 -1.0839 -2.3891
H -1.4150 -0.0016 0.6795

Rotational constants (GHz): 35.969, 1.471, 1.427

## N#C/C=C\P, C3H4NP

9
C3H4NP
H 0.0575 -1.8512 -0.6283
P 1.6268 0.0726 -0.6503
H -1.6969 -1.0896 0.8210
H 1.0926 1.3743 -0.5706
C -0.8747 -0.4356 0.5688
C -0.9023 0.8715 1.1463
H 1.5010 -0.0365 -2.0512
C 0.1126 -0.8390 -0.2461
N -0.9164 1.9334 1.6104

Rotational constants (GHz): 8.404, 2.511, 1.959

## C[C@H](c1ccc2nccnc2c1)C1CCC1, C14H16N2

32
C14H16N2
H 0.9422 -4.4827 0.9917
C -1.2273 0.5171 -0.7082
C -0.0283 2.5340 0.8201
C 0.9669 -0.6658 -0.9853
H -1.7197 -0.2472 -1.2952
H 0.0664 -1.8317 1.9465
H -5.1066 2.5933 -0.1248
C 0.3915 -2.2844 1.0127
C -1.4212 2.5859 0.5799
H 1.6782 -3.3067 -1.0840
H 2.8300 0.4219 -1.2463
C -4.0404 2.5677 0.0631
H 0.4153 3.3220 1.4120
C -3.4357 3.5888 0.8360
N -3.3624 1.5686 -0.4485
H -0.4862 -2.5158 0.4071
H 2.1063 -0.9584 0.8211
C 1.3628 -3.4838 1.0758
H 1.7797 1.4729 0.5059
N -2.1507 3.6120 1.0976
C -2.0241 1.5652 -0.1922
H 0.3212 -1.2889 -1.6122
C 2.0895 -2.9029 -0.1572
C 2.1419 -0.1865 -1.8343
C 0.7160 1.5047 0.3105
H 1.7995 0.4109 -2.6783
H -4.0404 4.3926 1.2369
C 0.1238 0.4734 -0.4692
H 1.9916 -3.4363 1.9632
H 3.1749 -2.9660 -0.1920
C 1.4450 -1.5347 0.1678
H 2.7003 -1.0394 -2.2202

Rotational constants (GHz): 1.266, 0.276, 0.261

## COC(=O)c1c(C(F)(F)F)cc(Cl)c(C(F)(F)F)c1S, C10H5ClF6O2S

25
C10H5ClF6O2S
H -0.6031 2.3567 -1.4850
C -0.3478 1.2268 0.5003
C 1.7822 -0.3957 -3.3300
O 1.3813 -0.3655 -1.9502
F -1.8431 2.4260 3.3377
C -0.3164 -1.1962 0.3026
C -0.6990 -0.1889 2.4340
C -0.6119 2.2708 2.8463
C 0.1830 0.1652 -1.7324
H 1.8279 0.6144 -3.7266
F -0.2626 3.4255 2.2849
C -0.5450 1.0916 1.8911
H -0.7512 -2.2943 2.0969
H 1.0710 -0.9819 -3.9055
C -0.1736 -2.4754 -0.4931
F -0.5990 -2.3387 -1.7524
F 0.2206 2.0942 3.8756
O -0.5093 0.6621 -2.5855
Cl -1.0690 -0.4463 4.0983
C -0.6039 -1.3248 1.6495
F -0.8924 -3.4576 0.0564
H 2.7604 -0.8598 -3.3328
F 1.0919 -2.8951 -0.5359
S -0.3149 2.8234 -0.2657
C -0.1761 0.0635 -0.2784

Rotational constants (GHz): 0.426, 0.218, 0.158

## O=C(C[C@H]1CC[C@H](Oc2ccnnn2)N1)c1ccccc1, C15H16N4O2

37
C15H16N4O2
H 1.2263 -1.0896 -1.8285
H 6.8480 -0.6311 0.6735
H 5.5861 -2.3167 -0.6210
C -3.9367 2.6359 0.0820
N -2.9809 1.2553 1.7679
C 3.0384 -0.2132 0.1523
C -3.9937 3.6129 1.0369
C 5.0749 -1.4628 -0.2003
O 1.0188 0.9611 0.4628
H -4.2745 2.7720 -0.9334
C 3.7564 0.7341 0.8860
H 0.8984 -2.0058 -0.3643
C 3.7054 -1.3130 -0.3886
N -1.3389 -0.7637 0.3749
H -0.9876 -2.6388 -1.7970
H -3.2781 -1.1255 1.0382
H 3.1638 -2.0564 -0.9557
O -3.3266 0.4169 -0.3448
H -1.0735 -0.0394 1.0276
C -2.7293 -0.8524 0.1429
C 1.5706 -0.0064 -0.0259
C -2.8494 -1.8061 -1.0341
C 5.1222 0.5843 1.0721
N -3.5686 3.4218 2.3034
N -3.0754 2.2605 2.6400
H 5.6734 1.3201 1.6399
C -3.4033 1.4222 0.5188
H -1.6123 -1.3299 -2.7922
H -4.3859 4.5982 0.8302
C -1.4969 -1.6761 -1.7675
H -3.7023 -1.5435 -1.6538
H -2.9969 -2.8162 -0.6596
H -0.7793 0.3286 -1.3524
C 0.7859 -1.0226 -0.8294
H 3.2225 1.5774 1.2995
C -0.6845 -0.6773 -0.9286
C 5.7834 -0.5147 0.5283

Rotational constants (GHz): 0.569, 0.149, 0.124

## COc1ccc(C(=O)/C=C/[C@H](O)C(F)F)cc1, C12H12F2O3

29
C12H12F2O3
O 3.1772 3.1098 -1.9641
C 3.5927 3.9931 -0.9383
H -3.9802 -2.3973 1.5224
C -2.9252 -2.2632 1.7904
O -0.7611 -1.7883 -1.8553
H 4.3138 4.6611 -1.3960
C -2.1206 -2.0965 0.5460
H -3.2978 -1.2819 3.4118
H -1.4575 -3.5212 2.8187
H 2.3392 1.4353 -3.6429
H 0.3494 0.9186 0.8424
C -2.5065 -3.5236 2.5275
H -2.1781 -2.8936 -0.1848
C 2.2642 2.1670 -1.6355
O -2.7456 -1.1525 2.6374
C -0.5868 -0.9589 -0.9785
F -2.7579 -4.6122 1.7657
C 0.9670 0.3059 -2.4344
C -1.3497 -1.0367 0.2992
C 1.7049 2.0215 -0.3695
C 0.7660 1.0163 -0.1489
H 2.7521 4.5720 -0.5535
F -3.2613 -3.6365 3.6569
H 4.0666 3.4489 -0.1204
C 0.3855 0.1484 -1.1678
H 1.9839 2.6724 0.4438
H -1.2966 -0.2348 1.0182
H 0.6742 -0.3750 -3.2202
C 1.8881 1.3019 -2.6705

Rotational constants (GHz): 1.250, 0.150, 0.138